Bonds broken and formed (computed, gas phase, 298.15 K, bond dissociation enthalpies in kcal/mol, machine-learned potential, ±0.5 kcal/mol)

NCc1cnc(C=O)nc1 + chloromethane, CCl -> methane, C + NCc1cnc(C=O)nc1Cl; broken H-C in NCc1cnc(C=O)nc1 106.1, C-Cl in chloromethane, CCl 83.6; formed H-C in methane, C 104.7, C-Cl in NCc1cnc(C=O)nc1Cl 92.0; ΔH 189.7 - 196.7 = -7.0 kcal/mol